## Computed reaction enthalpies from bond strengths (gas phase, 298.15 K, bond dissociation enthalpies in kcal/mol, from a machine-learned potential, ±0.5 kcal/mol)

O=C(O)C1CCN(Cl)C1 + water (O) → hydrogen peroxide (OO) + O=CC1CCN(Cl)C1
Broken: O-C in O=C(O)C1CCN(Cl)C1 109.9, O-H in water (O) 118.6
Formed: O-O in hydrogen peroxide (OO) 50.1, C-H in O=CC1CCN(Cl)C1 89.4
ΔH = 228.5 - 139.5 = 89.0 kcal/mol

COc1ccc(C(O)Cl)cc1 + chlorine (ClCl) → COc1ccc(Cl)cc1 + OC(Cl)Cl
Broken: C-C in COc1ccc(C(O)Cl)cc1 100.4, Cl-Cl in chlorine (ClCl) 57.8
Formed: C-Cl in COc1ccc(Cl)cc1 97.5, C-Cl in OC(Cl)Cl 79.2
ΔH = 158.2 - 176.7 = -18.5 kcal/mol